Calculated enthalpies of homolysis (gas phase, 298.15 K, ±0.5 kcal/mol)

CP(C)(=O)CC(=O)O

bond: radicals formed | enthalpy of homolysis (kcal/mol)
- C-O: CP(C)(=O)C[C]=O + [OH] | 110.9
- O-H: CP(C)(=O)CC([O])=O + [H] | 110.9
- C-H: [CH2]P(C)(=O)CC(=O)O + [H] | 103.2
- C-H: CP(C)(=O)[CH]C(=O)O + [H] | 96.9
- C-C: [CH2]P(C)(C)=O + O=[C]O | 94.0
- C-P: [CH3] + C[P](=O)CC(=O)O | 88.8
- C-P: C[P](C)=O + [CH2]C(=O)O | 82.5

CC1CC(=O)N(C)C1

- C-H: [CH2]C1CC(=O)N(C)C1 + [H] | 101.7
- C-H: C[C]1CC(=O)N(C)C1 + [H] | 96.1
- C-H: CC1[CH]C(=O)N(C)C1 + [H] | 95.6
- C-N: CC1C[N]C(=O)C1 + [CH3] | 93.9
- C-H: [CH2]N1CC(C)CC1=O + [H] | 93.0
- C-H: CC1[CH]N(C)C(=O)C1 + [H] | 92.5
- C-C: [CH3] + CN1C[CH]CC1=O | 88.0

C#CN1CCC(C)CC1

- C-N: [C]#C + CC1CC[N]CC1 | 115.3
- C-H: [C]#CN1CCC(C)CC1 + [H] | 112.7
- C-H: C#CN1CCC([CH2])CC1 + [H] | 101.9
- C-H: C#CN1C[CH]C(C)CC1 + [H] | 100.7
- C-H: C#CN1CC[C](C)CC1 + [H] | 97.6
- C-H: C#CN1[CH]CC(C)CC1 + [H] | 93.4
- C-C: C#CN1CC[CH]CC1 + [CH3] | 89.8

N#Cc1cc(N)[nH]n1

- C-C: [C]#N + Nc1c[c]n[nH]1 | 136.7
- C-H: N#Cc1[c]c(N)[nH]n1 + [H] | 122.1
- C-N: N#Cc1c[c][nH]n1 + [NH2] | 110.2
- N-H: N#CC1=N[N]C(N)=C1 + [H] | 91.0
- N-H: N#Cc1cc([NH])[nH]n1 + [H] | 86.5

C=C(C)CS(C)(=O)=O

- C-H: [CH]=C(C)CS(C)(=O)=O + [H] | 112.1
- C-H: [CH2]S(=O)(=O)CC(=C)C + [H] | 104.6
- C-C: C=[C]C + [CH2]S(C)(=O)=O | 102.3
- C-C: C=[C]CS(C)(=O)=O + [CH3] | 100.7
- C-H: C=C(C)[CH]S(C)(=O)=O + [H] | 90.6
- C-H: [CH2]C(=C)CS(C)(=O)=O + [H] | 89.1
- C-S: C=C(C)C[S](=O)=O + [CH3] | 72.2
- C-S: [CH2]C(=C)C + C[S](=O)=O | 59.6

CN(C)CSCCO

- O-H: CN(C)CSCC[O] + [H] | 107.0
- C-H: CN(C)CS[CH]CO + [H] | 95.2
- C-O: [CH2]CSCN(C)C + [OH] | 94.8
- C-H: [CH2]N(C)CSCCO + [H] | 92.6
- C-H: CN(C)CSC[CH]O + [H] | 89.1
- C-H: CN(C)[CH]SCCO + [H] | 88.2
- C-C: [CH2]SCN(C)C + [CH2]O | 80.5
- C-N: [CH3] + C[N]CSCCO | 79.2
- C-S: CN(C)C[S] + [CH2]CO | 74.6
- C-N: C[N]C + [CH2]SCCO | 73.5
- C-S: [CH2]N(C)C + OCC[S] | 66.9

O=CCC(O)=C[N+](=O)[O-]

- C-H: O=CCC(O)=[C][N+](=O)[O-] + [H] | 120.9
- C-O: O=CC[C]=C[N+](=O)[O-] + [OH] | 117.6
- C-C: [CH2]C=O + O=[N+]([O-])C=[C]O | 96.3
- O-H: [O]C(=C[N+](=O)[O-])CC=O + [H] | 94.9
- C-H: O=[C]CC(O)=C[N+](=O)[O-] + [H] | 90.0
- C-H: O=C[CH]C(O)=C[N+](=O)[O-] + [H] | 85.1
- C-N: [CH]=C(O)CC=O + O=[N+][O-] | 79.8
- C-C: [CH]=O + [CH2]C(O)=C[N+](=O)[O-] | 70.7

COc1ccc(F)cn1

- C-F: COc1cc[c]cn1 + [F] | 125.7
- C-H: COc1c[c]c(F)cn1 + [H] | 114.8
- C-H: COc1[c]cc(F)cn1 + [H] | 114.6
- C-H: COc1ccc(F)[c]n1 + [H] | 109.1
- C-O: C[O] + Fc1cc[c]nc1 | 104.4
- C-H: [CH2]Oc1ccc(F)cn1 + [H] | 98.5
- C-O: [CH3] + [O]c1ccc(F)cn1 | 71.9